Geometry (computed, isolated molecules, Å, at the energy minimum)

42
C15H20N2O4S
H 3.9459 1.4501 0.1069
C -0.7243 1.0232 -0.1431
C -1.2931 -3.9743 -3.6196
H 3.5810 2.7983 3.1105
H -0.8138 -5.2032 -0.4957
H 3.1356 4.4955 2.8845
H 3.7208 3.5649 1.5034
H -2.0033 0.6699 2.8978
N -3.1392 1.5869 1.3242
C -1.1118 -2.1887 -2.0128
C -2.1165 0.6858 1.8103
O -1.4351 0.1049 -2.5737
C 0.5309 1.6788 -0.6759
H -1.6211 1.4424 -0.5856
H 2.4096 0.9363 2.1314
C 3.1377 3.5124 2.4195
H 0.2937 -1.0610 1.0830
O 0.4988 -0.7788 1.9806
H -0.8144 -2.7935 0.0297
C 0.3064 0.6309 2.0300
H 0.1258 0.8614 3.0788
H 0.6119 1.4890 -1.7435
H -3.0678 2.4868 1.7783
C 1.7551 1.1823 0.0697
C -0.9434 -4.4800 -1.2879
H -1.1157 -5.9623 -2.8291
H -2.3811 -0.3266 1.4901
C -0.9379 -3.1225 -0.9916
O -0.7054 -0.4175 -0.5125
C -1.1140 -0.7225 -1.7580
H 0.4387 2.7559 -0.5394
C -1.1165 -4.9059 -2.6007
C 3.0325 1.8193 -0.3990
H -4.0614 1.2138 1.4948
H 1.8901 0.1041 -0.0933
H -1.4283 -4.3056 -4.6391
N -0.8262 1.1034 1.2756
S 1.4094 3.1052 2.0977
O 3.1063 2.6668 -1.2535
H -1.4351 -1.8759 -4.0995
C 1.5709 1.3676 1.5832
C -1.2956 -2.6177 -3.3266

Structure: CS[C@H]1[C@H](O)N(CN)[C@H](OC(=O)c2ccccc2)C[C@H]1C=O

42
C15H20N2O4S
C -1.9756 1.6015 4.0718
N -0.1525 -0.3006 -1.5139
H 2.1935 -1.1122 0.7646
C -0.5693 3.4810 2.5742
H 1.2279 0.6410 -3.3026
O 3.4929 -4.0592 -0.8783
H -2.5240 0.8744 4.6529
C 0.7988 -0.0553 -0.4432
H 1.5609 0.6769 -0.7156
H -0.3369 -1.1206 -3.3850
C 1.4176 -1.3535 0.0368
H -0.0180 4.1923 1.9767
H -0.7312 -3.5765 0.2639
C 2.4475 -3.5368 -0.5810
H 1.7453 -4.0379 0.1107
C 0.1280 1.7776 0.9322
H -0.6643 2.4707 -3.1949
H -2.1443 -3.8619 -0.7578
H -1.6502 0.5215 -2.6484
H -1.4320 1.2626 -1.0674
O 0.6898 2.5765 0.2185
O 1.5463 -0.2735 -3.2077
H -1.3206 0.1721 2.6057
H 2.8849 -1.6917 -1.5071
H -1.4900 -2.2162 -0.6124
C -1.2385 3.8723 3.7252
C -0.5993 2.1457 2.1735
C 2.0050 -2.1883 -1.0972
H -1.2123 4.9057 4.0394
H 1.5704 -2.7067 -3.1207
C -1.2369 -3.2713 -0.6498
N -0.0826 1.8889 -2.6075
H -2.4659 3.2390 5.3680
C -1.3023 1.2031 2.9238
C -1.9428 2.9330 4.4731
S -0.2540 -3.6451 -2.1184
H 0.3524 2.4884 -1.9149
C 1.0093 -2.3485 -2.2554
H 0.6400 -1.9102 0.5586
O 0.0783 0.4567 0.6927
C -0.9033 0.8700 -1.9365
C 0.4582 -0.9849 -2.6465

Structure: CS[C@H]1[C@H](O)N(CN)[C@@H](OC(=O)c2ccccc2)C[C@H]1C=O